## Calculated conformers (isolated molecules, atoms numbered as in the SMILES, hydrogens last, machine-learned potential, ±0.4 kJ/mol)

### CC(C)(C)C(=N)CF

{"conformer": "1", "shape": "C1-C2-C5-N6 -102°; C2-C5-C7-F8 -172°", "relative_energy_kj_per_mol": 0.00}
{"conformer": "2", "shape": "C1-C2-C5-N6 -104°; C2-C5-C7-F8 -44°", "relative_energy_kj_per_mol": 7.20}
{"conformer": "3", "shape": "C1-C2-C5-N6 14°; C2-C5-C7-F8 78°", "relative_energy_kj_per_mol": 12.00}
{"conformer": "4", "shape": "C1-C2-C5-N6 -59°; C2-C5-C7-F8 -180°", "relative_energy_kj_per_mol": 22.58}

### COc1ccc([C@@H]2C=C[C@H](C3CC3)C=C2)cc1

{"conformer": "1", "shape": "C1-O2-C3-C4 0°; C5-C6-C7-C8 -118°; C9-C10-C11-C12 153°", "relative_energy_kj_per_mol": 0.00}
{"conformer": "2", "shape": "C1-O2-C3-C4 0°; C5-C6-C7-C8 62°; C9-C10-C11-C12 83°", "relative_energy_kj_per_mol": 0.56}
{"conformer": "3", "shape": "C1-O2-C3-C4 -1°; C5-C6-C7-C8 -138°; C9-C10-C11-C12 -159°", "relative_energy_kj_per_mol": 4.33}
{"conformer": "4", "shape": "C1-O2-C3-C4 180°; C5-C6-C7-C8 68°; C9-C10-C11-C12 -35°", "relative_energy_kj_per_mol": 4.41}
{"conformer": "5", "shape": "C1-O2-C3-C4 179°; C5-C6-C7-C8 -105°; C9-C10-C11-C12 -36°", "relative_energy_kj_per_mol": 4.51}